**Calculated conformers (isolated molecules, atoms numbered as in the SMILES, hydrogens last, ±0.4 kJ/mol)**

**Clc1ccc([C@@H]2CC[C@H]2[C@@H]2CO2)cc1**

conformer  shape                                   ΔE (kJ/mol)
1          C4-C5-C6-C7 -126°; C8-C9-C10-C11 133°   0.00
2          C4-C5-C6-C7 142°; C8-C9-C10-C11 -102°   1.85
3          C4-C5-C6-C7 -129°; C8-C9-C10-C11 -100°  7.17
4          C4-C5-C6-C7 -127°; C8-C9-C10-C11 24°    8.61
5          C4-C5-C6-C7 165°; C8-C9-C10-C11 33°     11.13

**Clc1ccc([C@@H]2CC[C@H]2[C@H]2CO2)cc1**

conformer  shape                                  ΔE (kJ/mol)
1          C4-C5-C6-C7 48°; C8-C9-C10-C11 -28°    0.00
2          C4-C5-C6-C7 127°; C8-C9-C10-C11 -28°   3.40
3          C4-C5-C6-C7 53°; C8-C9-C10-C11 -158°   3.85
4          C4-C5-C6-C7 152°; C8-C9-C10-C11 87°    4.85
5          C4-C5-C6-C7 -23°; C8-C9-C10-C11 -148°  5.44

**CC#CC1=C[C@@H]1c1ccc(C)cc1**

conformer  shape             ΔE (kJ/mol)
1          C5-C6-C7-C8 -30°  0.00
2          C5-C6-C7-C8 -29°  0.00
3          C5-C6-C7-C8 -32°  0.02
4          C5-C6-C7-C8 157°  0.04